**Geometry and vibrations (computed, gas phase, Å, at the energy minimum)**

C[C@]1(COC(=O)NC(N)=O)C[C@H]2CCCCC[C@H]2S1, C13H22N2O3S

Frequencies (harmonic, cm-1): 17, 33, 38, 48, 96, 104, 110, 131, 187, 216, 220, 246, 250, 260, 264, 294, 308, 321, 333, 366, 380, 406, 412, 441, 476, 494, 509, 557, 564, 584, 613, 614, 658, 753, 755, 763, 773, 782, 825, 849, 870, 886, 902, 933, 942, 965, 977, 991, 1003, 1010, 1030, 1048, 1073, 1090, 1104, 1130, 1137, 1141, 1157, 1165, 1200, 1213, 1228, 1234, 1244, 1253, 1269, 1297, 1301, 1319, 1326, 1344, 1370, 1373, 1382, 1388, 1396, 1398, 1400, 1402, 1408, 1415, 1484, 1487, 1489, 1492, 1493, 1498, 1501, 1502, 1508, 1516, 1612, 1794, 1803, 3013, 3015, 3016, 3021, 3022, 3024, 3025, 3034, 3056, 3063, 3066, 3066, 3072, 3074, 3079, 3085, 3104, 3128, 3136, 3560, 3648, 3738
Zero-point energy: 9.608 eV
Entropy at 298.15 K (vibrations below 60 cm^-1 counted as 60): 584.8 J/(mol K)
Rotational constants (GHz): 0.465, 0.250, 0.185

41
C13H22N2O3S
C -0.20 1.04 1.65
H 0.68 -2.58 -1.65
H 1.39 -0.14 2.50
H -3.25 -1.28 -0.89
H 3.50 1.04 -0.67
C -1.24 -1.99 -2.03
C -2.49 -1.40 -0.13
O -1.34 -2.04 -0.69
C -2.11 -0.06 0.50
H -1.50 -0.46 2.54
H 2.56 2.48 -0.37
H -3.15 1.49 1.58
H 2.64 1.99 3.39
N -0.27 -2.19 -4.69
C 2.70 1.45 -0.05
C 0.17 1.39 0.20
H 3.47 0.41 1.66
C -3.39 0.57 1.05
C 0.58 -2.46 -3.68
N 0.02 -2.39 -2.39
H -4.08 0.81 0.25
H 0.59 0.93 3.62
H 1.30 0.62 -1.44
C -1.04 -0.23 1.58
H 0.32 2.47 0.11
H -3.88 -0.11 1.75
H 1.74 2.86 2.18
O -2.12 -1.68 -2.79
H -0.39 -1.06 1.32
H 0.12 -2.19 -5.62
O 1.74 -2.77 -3.80
H -2.86 -2.08 0.65
C 3.16 1.42 1.40
H 4.05 2.05 1.49
C 0.98 0.87 2.61
C 2.13 1.87 2.43
C 1.41 0.69 -0.36
H -0.83 1.86 2.02
S -1.35 1.03 -0.76
H -1.20 -1.88 -4.50
H 1.46 -0.34 0.02

C[C@]1(COC(F)F)N[C@H]2CC[C@@H](COc3ncn[nH]3)[C@H]2S1, C12H18F2N4O2S

Frequencies (harmonic, cm-1): 10, 30, 43, 49, 59, 70, 82, 122, 151, 180, 194, 208, 216, 252, 272, 287, 306, 316, 334, 380, 416, 437, 462, 492, 498, 520, 525, 558, 571, 600, 627, 681, 711, 729, 748, 778, 789, 828, 853, 872, 894, 896, 932, 936, 947, 968, 972, 1004, 1006, 1014, 1030, 1062, 1076, 1077, 1081, 1108, 1110, 1120, 1137, 1161, 1178, 1198, 1220, 1224, 1236, 1256, 1265, 1266, 1295, 1301, 1309, 1321, 1328, 1330, 1341, 1344, 1367, 1380, 1393, 1412, 1418, 1420, 1428, 1456, 1489, 1493, 1494, 1504, 1510, 1514, 1538, 1555, 1623, 3039, 3040, 3049, 3054, 3058, 3076, 3090, 3096, 3105, 3115, 3116, 3122, 3137, 3172, 3183, 3268, 3509, 3689
Zero-point energy: 8.624 eV
Entropy at 298.15 K (vibrations below 60 cm^-1 counted as 60): 600.1 J/(mol K)
Rotational constants (GHz): 0.372, 0.238, 0.174

39
C12H18F2N4O2S
N -2.73 -0.94 0.75
H 3.85 1.93 -0.50
H -3.76 -1.46 2.56
H -0.02 -1.49 -2.71
C 2.26 -0.51 -0.73
H 0.65 3.33 0.88
N -4.39 -2.48 0.86
O -2.35 -1.16 -1.60
H -1.29 0.34 -0.64
H 3.30 -0.37 -1.02
C 1.30 -0.02 -1.85
C 3.14 2.42 0.17
C 1.87 -1.97 -0.52
H 1.77 -0.13 -2.82
F -1.48 3.03 2.38
H -2.04 1.12 2.09
H 3.00 3.44 -0.18
S 1.08 1.75 -1.56
H -0.07 -2.93 -0.84
H -4.30 -2.89 -1.17
N 1.99 0.27 0.47
C -2.94 -1.44 -0.45
F -0.54 1.37 3.40
O -0.34 1.54 1.18
N -3.92 -2.35 -0.42
H -0.11 -1.61 0.30
C -1.15 1.72 2.23
C 0.04 -0.94 -1.76
C -3.65 -1.62 1.50
H 2.30 -2.57 -1.33
H -1.46 0.49 -2.39
H 1.12 -0.06 0.88
C 1.81 1.67 0.16
H 2.23 -2.36 0.42
C -1.26 -0.20 -1.57
C 0.87 2.30 1.16
H 1.33 2.28 2.15
H 3.55 2.42 1.17
C 0.34 -1.95 -0.63

C[C@]1(COC(F)F)N[C@@H]2CC[C@H](COc3ncn[nH]3)[C@H]2S1, C12H18F2N4O2S

Frequencies (harmonic, cm-1): 7, 18, 26, 40, 52, 65, 90, 121, 126, 145, 186, 217, 231, 248, 266, 287, 294, 313, 319, 354, 384, 438, 471, 479, 485, 489, 522, 531, 547, 588, 638, 677, 682, 714, 749, 758, 789, 823, 856, 887, 899, 918, 948, 952, 964, 969, 980, 999, 1013, 1021, 1063, 1075, 1083, 1092, 1096, 1107, 1127, 1129, 1162, 1175, 1193, 1196, 1219, 1223, 1240, 1250, 1264, 1278, 1295, 1307, 1312, 1319, 1326, 1334, 1336, 1354, 1379, 1390, 1393, 1414, 1418, 1423, 1431, 1459, 1484, 1492, 1496, 1497, 1503, 1510, 1516, 1557, 1622, 2995, 3030, 3045, 3048, 3058, 3065, 3069, 3074, 3108, 3126, 3128, 3129, 3132, 3135, 3163, 3274, 3496, 3690
Zero-point energy: 8.609 eV
Entropy at 298.15 K (vibrations below 60 cm^-1 counted as 60): 607.8 J/(mol K)
Rotational constants (GHz): 0.406, 0.157, 0.135

39
C12H18F2N4O2S
F -3.16 2.72 2.56
C 0.99 -2.00 -2.30
C -0.89 -2.75 -0.76
H -0.50 -3.18 1.36
F -1.66 4.26 2.81
C -0.66 -1.08 0.93
C -1.12 -2.51 0.77
C 1.45 0.99 3.02
C -0.03 -1.56 -1.28
C 0.18 1.09 -4.84
H -1.43 1.62 1.23
C 0.39 0.73 1.98
C 0.55 -1.02 0.02
N 1.22 1.86 -4.66
N 1.96 1.12 -3.78
H 1.00 1.02 4.01
H 2.83 1.46 -3.41
H 1.94 1.95 2.84
H -2.16 -2.67 1.06
H -0.38 -3.69 -0.92
H 1.30 -1.73 0.39
H -0.11 2.77 1.51
N 0.18 -0.09 -4.14
O -1.10 2.13 3.21
H -0.63 1.37 -5.49
H 2.21 0.22 2.99
S 1.17 0.65 0.24
H -0.67 -0.80 -1.72
H -1.83 -2.80 -1.30
H 0.36 -1.17 2.68
C -0.61 1.88 1.89
C -2.07 3.06 3.29
H -1.42 -0.42 0.50
H 1.66 -2.75 -1.88
O 1.86 -0.91 -2.67
H 0.51 -2.39 -3.20
N -0.29 -0.53 2.22
C 1.32 -0.02 -3.50
H -2.37 3.17 4.33

C[C@]1(COC(F)F)N[C@@H]2CC[C@H](COc3ncn[nH]3)[C@@H]2S1, C12H18F2N4O2S

Frequencies (harmonic, cm-1): 12, 21, 30, 34, 66, 74, 88, 127, 137, 165, 178, 192, 217, 227, 264, 275, 307, 317, 331, 354, 431, 453, 477, 490, 514, 518, 527, 554, 578, 584, 638, 668, 682, 747, 751, 780, 792, 818, 840, 872, 897, 899, 913, 936, 958, 967, 976, 1007, 1013, 1022, 1042, 1064, 1081, 1084, 1106, 1110, 1117, 1140, 1144, 1173, 1176, 1199, 1224, 1228, 1238, 1241, 1261, 1268, 1291, 1295, 1297, 1302, 1311, 1324, 1345, 1364, 1379, 1381, 1389, 1411, 1421, 1429, 1433, 1456, 1487, 1490, 1503, 1510, 1512, 1515, 1527, 1557, 1625, 3014, 3042, 3049, 3059, 3060, 3061, 3076, 3100, 3105, 3114, 3115, 3124, 3124, 3162, 3165, 3273, 3521, 3692
Zero-point energy: 8.619 eV
Entropy at 298.15 K (vibrations below 60 cm^-1 counted as 60): 604.9 J/(mol K)
Rotational constants (GHz): 0.459, 0.135, 0.114

39
C12H18F2N4O2S
H -1.70 -2.10 2.06
N -0.97 4.98 -3.46
H -2.51 4.30 -4.70
C 2.40 -2.33 0.15
C -1.66 -1.02 2.05
H 5.19 -0.90 1.10
C 4.59 -1.74 0.75
H 1.69 -1.19 2.14
H 2.57 -2.45 -0.92
C 0.97 -1.88 0.41
C 0.05 -3.01 -0.05
N 0.80 -1.56 1.81
H 0.05 -0.03 2.95
H -2.28 -1.01 -0.03
N -0.56 4.46 -2.27
H 0.24 -3.90 0.54
O -1.12 2.73 -0.84
F 5.05 -2.16 -0.45
H -2.12 -0.67 2.98
H -0.99 -2.73 0.06
C -2.38 -0.39 0.85
H -3.44 -0.23 1.03
H 0.47 1.39 1.09
O 3.30 -1.35 0.68
N -2.22 3.17 -2.90
F 4.75 -2.79 1.59
H -1.88 1.63 1.42
H -1.72 0.87 -1.53
C -1.94 1.55 -0.70
H 2.56 -3.29 0.66
C -0.15 0.53 0.85
H -2.99 1.84 -0.76
C -1.32 3.40 -1.96
H 0.20 4.86 -1.76
S 0.61 -0.33 -0.56
C -1.62 0.92 0.63
C -1.95 4.18 -3.79
C -0.20 -0.52 2.01
H 0.22 -3.23 -1.10

C[C@]1(COc2ccccc2)C[C@@H](Cl)[C@H](Cl)CCN1, C14H19Cl2NO

Frequencies (harmonic, cm-1): 23, 36, 49, 71, 107, 128, 163, 178, 198, 221, 238, 247, 276, 287, 319, 331, 342, 372, 418, 426, 433, 498, 508, 515, 568, 608, 623, 660, 679, 702, 740, 764, 766, 815, 824, 831, 845, 892, 899, 919, 954, 969, 977, 978, 996, 1012, 1014, 1045, 1054, 1080, 1089, 1104, 1136, 1170, 1175, 1177, 1194, 1203, 1210, 1236, 1258, 1278, 1282, 1295, 1307, 1322, 1332, 1359, 1368, 1382, 1395, 1403, 1408, 1412, 1426, 1476, 1484, 1491, 1496, 1499, 1512, 1520, 1533, 1538, 1637, 1653, 3022, 3036, 3042, 3047, 3052, 3077, 3087, 3096, 3100, 3101, 3109, 3122, 3132, 3183, 3190, 3203, 3211, 3222, 3514
Zero-point energy: 8.487 eV
Entropy at 298.15 K (vibrations below 60 cm^-1 counted as 60): 551.5 J/(mol K)
Rotational constants (GHz): 0.765, 0.163, 0.159

37
C14H19Cl2NO
H -1.68 -1.01 1.27
H 2.36 -1.28 1.73
H -1.70 1.32 -1.55
H 5.80 0.77 -1.17
C 4.43 -1.21 1.21
C 2.74 0.13 0.15
H -3.82 0.18 1.88
H -4.97 -0.79 0.04
C 3.72 0.71 -0.67
C -1.93 -0.76 -1.70
O 1.47 0.58 -0.06
H -3.84 -1.65 -1.96
C 5.41 -0.64 0.40
C -3.88 -0.86 0.03
N -1.86 -0.01 1.23
H 3.42 1.45 -1.39
C -1.15 0.45 -1.19
C 0.45 -0.00 0.73
H -0.19 0.47 -1.70
H 6.44 -0.94 0.50
C -3.27 0.20 0.94
H -0.09 2.60 -0.01
H 0.62 0.21 1.79
H -3.62 -1.85 0.41
H -1.81 -0.79 -2.78
Cl -1.24 -2.33 -1.15
C -3.43 -0.80 -1.42
C -0.83 2.11 0.63
H -0.57 2.27 1.67
H 0.43 -1.08 0.58
H 4.70 -1.95 1.94
C -0.89 0.62 0.33
C 3.10 -0.83 1.09
Cl -4.17 0.64 -2.23
C 5.05 0.32 -0.54
H -1.80 2.58 0.44
H -3.41 1.19 0.51

C[C@]1(CS)N[C@H](C[C@H](O)F)CS1, C7H14FNOS2

Frequencies (harmonic, cm-1): 43, 54, 80, 93, 113, 161, 203, 242, 266, 284, 290, 315, 330, 360, 378, 436, 470, 498, 527, 568, 577, 632, 746, 771, 799, 828, 862, 895, 913, 972, 978, 996, 1020, 1064, 1092, 1116, 1128, 1155, 1164, 1173, 1205, 1237, 1255, 1278, 1300, 1311, 1334, 1371, 1395, 1405, 1413, 1462, 1468, 1486, 1488, 1493, 1498, 1509, 2698, 3036, 3046, 3048, 3062, 3074, 3079, 3109, 3115, 3119, 3129, 3144, 3472, 3842
Zero-point energy: 5.795 eV
Entropy at 298.15 K (vibrations below 60 cm^-1 counted as 60): 486.1 J/(mol K)
Rotational constants (GHz): 1.250, 0.353, 0.324

26
C7H14FNOS2
H 0.45 -1.32 -4.55
H 2.49 -0.42 1.94
H 1.34 0.66 -0.20
H 0.43 1.23 -2.28
S -0.80 1.41 1.82
H -2.20 1.78 -0.10
N 0.62 -0.01 0.05
H -0.98 -1.57 1.36
H 2.14 1.32 1.83
C -0.07 -0.77 -2.79
H 0.65 -2.06 1.82
H 1.63 0.41 3.25
H 0.77 -1.29 -2.32
C -0.39 0.53 -2.11
C -1.13 1.64 0.06
C 0.44 0.05 1.49
S -0.57 -1.38 3.71
H -1.35 -0.43 -0.45
C 1.76 0.36 2.17
H -1.60 -0.53 3.64
H -0.60 2.52 -0.32
C -0.12 -1.30 1.96
F -1.16 -1.62 -2.66
O 0.15 -0.52 -4.13
C -0.62 0.37 -0.62
H -1.28 0.95 -2.58